Effects of one substituent, computed (gas phase):

**Length of the C-C bond**

substituent: molecule | length of the C-C bond (Å)
methylthio: CSCC(=O)N(C)C[N+](=O)[O-] | 1.509
carbamoyl: CN(C[N+](=O)[O-])C(=O)CC(N)=O | 1.510
hydroxymethyl: CN(C[N+](=O)[O-])C(=O)CCO | 1.510
mercapto: CN(C[N+](=O)[O-])C(=O)CS | 1.510
propargyl: C#CCCC(=O)N(C)C[N+](=O)[O-] | 1.510
methyl: CCC(=O)N(C)C[N+](=O)[O-] | 1.511
vinyl: C=CCC(=O)N(C)C[N+](=O)[O-] | 1.512
isopropyl: CC(C)CC(=O)N(C)C[N+](=O)[O-] | 1.512
tert-butyl: CN(C[N+](=O)[O-])C(=O)CC(C)(C)C | 1.512
methylsulfonyl: CN(C[N+](=O)[O-])C(=O)CS(C)(=O)=O | 1.512
phenyl: CN(C[N+](=O)[O-])C(=O)Cc1ccccc1 | 1.513
acetyl: CC(=O)CC(=O)N(C)C[N+](=O)[O-] | 1.513
benzyl: CN(C[N+](=O)[O-])C(=O)CCc1ccccc1 | 1.513
chloro: CN(C[N+](=O)[O-])C(=O)CCl | 1.514
hydroxy: CN(C[N+](=O)[O-])C(=O)CO | 1.516
formyl: CN(C[N+](=O)[O-])C(=O)CC=O | 1.518
nitro: CN(C[N+](=O)[O-])C(=O)C[N+](=O)[O-] | 1.518
fluoro: CN(C[N+](=O)[O-])C(=O)CF | 1.519
ethynyl: C#CCC(=O)N(C)C[N+](=O)[O-] | 1.522
amino: CN(C[N+](=O)[O-])C(=O)CN | 1.523

substituent: molecule | length of the C-C bond (Å)
methylsulfonyloxy: CC(C)Cc1cccc(OS(C)(=O)=O)c1 | 1.503
formyl: CC(C)Cc1cccc(C=O)c1 | 1.503
azidocarbonyl: CC(C)Cc1cccc(C(=O)N=[N+]=[N-])c1 | 1.503
nitrosooxy: CC(C)Cc1cccc(ON=O)c1 | 1.503
isopropenyl: C=C(C)c1cccc(CC(C)C)c1 | 1.503
H: CC(C)Cc1ccccc1 | 1.503
azido: CC(C)Cc1cccc(N=[N+]=[N-])c1 | 1.504
propynyl: CC#Cc1cccc(CC(C)C)c1 | 1.504

**Length of the C=O bond**

substituent: molecule | length of the C=O bond (Å)
trifluoromethoxy: NC(=O)COC(F)(F)F | 1.213
methyl: CCC(N)=O | 1.215
H: acetamide (CC(N)=O) | 1.215
4-cyanophenyl: N#Cc1ccc(CC(N)=O)cc1 | 1.215
carboxy: NC(=O)CC(=O)O | 1.215
dimethylphosphino: CP(C)CC(N)=O | 1.215
mercapto: NC(=O)CS | 1.215
4-methoxyphenyl: COc1ccc(CC(N)=O)cc1 | 1.216
formyl: NC(=O)CC=O | 1.216
methylthio: CSCC(N)=O | 1.216
methoxy: COCC(N)=O | 1.216
isopropyl: CC(C)CC(N)=O | 1.216
dimethylamino: CN(C)CC(N)=O | 1.216
acetyl: CC(=O)CC(N)=O | 1.216
amino: NCC(N)=O | 1.217
carboxymethyl: NC(=O)CCC(=O)O | 1.217
methoxymethyl: COCCC(N)=O | 1.217
aminomethyl: NCCC(N)=O | 1.218
silyl: NC(=O)C[SiH3] | 1.218
hydroxymethyl: NC(=O)CCO | 1.221